Computed enthalpies of homolysis (isolated molecules, 298.15 K, ±0.5 kcal/mol)

COCC(=O)OC(C)CC#N:

bond,radicals formed,enthalpy of homolysis (kcal/mol)
C-O,C[O] + [CH2]C(=O)OC(C)CC#N,79.2
C-C,C[CH]OC(=O)COC + [CH2]C#N,82.4
C-O,[CH3] + CC(CC#N)OC(=O)C[O],85.4
C-H,CO[CH]C(=O)OC(C)CC#N + [H],87.5
C-C,[CH2]OC + CC(CC#N)O[C]=O,88.6
C-O,COCC([O])=O + C[CH]CC#N,92.1
C-C,COCC(=O)O[CH]CC#N + [CH3],92.1
C-H,COCC(=O)OC(C)[CH]C#N + [H],94.8
C-H,[CH2]OCC(=O)OC(C)CC#N + [H],97.9
C-O,COC[C]=O + CC([O])CC#N,100.2
C-H,COCC(=O)O[C](C)CC#N + [H],100.2
C-H,[CH2]C(CC#N)OC(=O)COC + [H],103.9
C-C,[CH2]C(C)OC(=O)COC + [C]#N,121.4

COCC(=O)OC(C)Cc1ccc(OC)cc1:

bond,radicals formed,enthalpy of homolysis (kcal/mol)
C-O,COCC(=O)OC(C)Cc1ccc([O])cc1 + [CH3],64.3
C-C,C[CH]OC(=O)COC + [CH2]c1ccc(OC)cc1,78.3
C-O,C[O] + [CH2]C(=O)OC(C)Cc1ccc(OC)cc1,80.1
C-O,[CH3] + COc1ccc(CC(C)OC(=O)C[O])cc1,85.8
C-C,[CH2]OC + COc1ccc(CC(C)O[C]=O)cc1,88.0
C-H,CO[CH]C(=O)OC(C)Cc1ccc(OC)cc1 + [H],88.9
C-H,COCC(=O)OC(C)[CH]c1ccc(OC)cc1 + [H],91.0
C-C,COCC(=O)O[CH]Cc1ccc(OC)cc1 + [CH3],91.5
C-O,COCC([O])=O + C[CH]Cc1ccc(OC)cc1,93.8
C-H,[CH2]OCC(=O)OC(C)Cc1ccc(OC)cc1 + [H],98.0
C-H,[CH2]Oc1ccc(CC(C)OC(=O)COC)cc1 + [H],98.3
C-H,COCC(=O)O[C](C)Cc1ccc(OC)cc1 + [H],99.9
C-O,COC[C]=O + COc1ccc(CC(C)[O])cc1,101.3
C-O,COCC(=O)OC(C)Cc1cc[c]cc1 + C[O],102.2
C-H,[CH2]C(Cc1ccc(OC)cc1)OC(=O)COC + [H],103.1
C-C,[CH2]C(C)OC(=O)COC + COc1cc[c]cc1,106.1
C-H,COCC(=O)OC(C)Cc1[c]cc(OC)cc1 + [H],112.7
C-H,COCC(=O)OC(C)Cc1c[c]c(OC)cc1 + [H],113.2

COCCC(=O)OC(C)C:

bond,radicals formed,enthalpy of homolysis (kcal/mol)
C-C,[CH2]OC + [CH2]C(=O)OC(C)C,83.3
C-O,[CH3] + CC(C)OC(=O)CC[O],84.2
C-O,C[O] + [CH2]CC(=O)OC(C)C,85.9
C-C,C[CH]OC(=O)CCOC + [CH3],89.9
C-O,COCCC([O])=O + C[CH]C,91.0
C-C,[CH2]COC + CC(C)O[C]=O,93.6
C-H,COC[CH]C(=O)OC(C)C + [H],95.4
C-H,CO[CH]CC(=O)OC(C)C + [H],95.8
C-H,[CH2]OCCC(=O)OC(C)C + [H],96.6
C-H,COCCC(=O)O[C](C)C + [H],99.3
C-O,COCC[C]=O + CC(C)[O],101.9
C-H,[CH2]C(C)OC(=O)CCOC + [H],103.1